Tautomers, computed (gas phase, 298.15 K, ±1.5 kJ/mol):

tautomer A: tautomer B, ΔH (A to B) (kJ/mol), ΔG (A to B) (kJ/mol), B at equilibrium (%)
CC#CCBC(=N)O: CC#CCBC(N)=O, -46, -46, >99
S=C1C=NC=CC1Br: Sc1cnccc1Br, -116, -117, >99